# Computed conformers of C#CCCSSCC#C (gas phase, atoms numbered as in the SMILES, hydrogens last, machine-learned potential, ±0.1 kcal/mol)

conformer: shape | energy above the lowest (kcal/mol)
1: C2-C3-C4-S5 64°; C3-C4-S5-S6 63°; C4-S5-S6-C7 89°; S5-S6-C7-C8 -72° | 0.00
2: C2-C3-C4-S5 -60°; C3-C4-S5-S6 -59°; C4-S5-S6-C7 96°; S5-S6-C7-C8 -178° | 0.09
3: C2-C3-C4-S5 -180°; C3-C4-S5-S6 -68°; C4-S5-S6-C7 -87°; S5-S6-C7-C8 -180° | 0.16
4: C2-C3-C4-S5 176°; C3-C4-S5-S6 75°; C4-S5-S6-C7 -99°; S5-S6-C7-C8 94° | 0.53
5: C2-C3-C4-S5 177°; C3-C4-S5-S6 64°; C4-S5-S6-C7 -96°; S5-S6-C7-C8 -180° | 0.62